Computed positions (Å), relaxed molecules. Atoms in the order of the SMILES, hydrogens last

## CCC(=O)CCC(=O)CCO

25
CCC(=O)CCC(=O)CCO
C -0.039 -3.565 0.241
C -0.807 -2.433 0.895
C -0.686 -1.120 0.166
O 0.079 -0.974 -0.767
C -1.575 0.004 0.652
C -1.120 1.352 0.134
C 0.279 1.683 0.610
O 0.771 1.114 1.563
C 1.056 2.697 -0.188
C 1.899 1.975 -1.247
O 1.115 1.316 -2.217
H -0.393 -3.740 -0.773
H 1.021 -3.326 0.180
H -0.156 -4.484 0.812
H -0.450 -2.247 1.912
H -1.869 -2.666 0.995
H -1.590 -0.015 1.742
H -2.591 -0.219 0.316
H -1.134 1.393 -0.954
H -1.781 2.148 0.487
H 1.719 3.236 0.487
H 0.384 3.396 -0.688
H 2.502 2.710 -1.775
H 2.575 1.277 -0.746
H 0.792 0.490 -1.838

## C=C/N=C\C=C/C(N)=O

17
C=C/N=C\C=C/C(N)=O
C -2.765 -1.797 2.264
C -1.720 -1.187 1.694
N -1.490 -1.355 0.328
C -0.592 -0.671 -0.292
C 0.229 0.405 0.268
C 1.216 1.058 -0.369
C 1.701 0.781 -1.750
N 2.574 1.719 -2.216
O 1.383 -0.187 -2.415
H -3.423 -2.411 1.668
H -2.963 -1.684 3.319
H -1.048 -0.590 2.302
H -0.442 -0.895 -1.339
H 0.002 0.740 1.270
H 1.712 1.865 0.156
H 2.883 1.635 -3.167
H 2.744 2.573 -1.722

## COCN[C@H](C(=O)O)c1cccs1

24
COCN[C@H](C(=O)O)c1cccs1
C 2.155 2.469 -0.963
O 1.945 1.656 0.171
C 0.636 1.783 0.699
N -0.417 1.290 -0.139
C -0.241 -0.086 -0.558
C -1.042 -0.296 -1.833
O -1.481 0.597 -2.510
O -1.154 -1.589 -2.158
C -0.607 -1.039 0.540
C 0.003 -2.214 0.872
C -0.638 -2.878 1.955
C -1.717 -2.181 2.418
S -1.957 -0.721 1.555
H 1.921 3.516 -0.743
H 1.550 2.147 -1.816
H 3.204 2.386 -1.227
H 0.425 2.834 0.916
H 0.652 1.213 1.625
H -0.604 1.876 -0.942
H 0.800 -0.306 -0.839
H -1.635 -1.619 -2.995
H 0.874 -2.589 0.358
H -0.306 -3.813 2.376
H -2.369 -2.435 3.237